**Geometry and vibrations, computed (gas phase, Å, at the energy minimum)**

OB(O)c1ccccc1S, C6H7BO2S

Harmonic vibrations (cm^-1): 17, 107, 179, 194, 210, 274, 332, 410, 417, 467, 476, 551, 566, 664, 672, 724, 744, 762, 778, 897, 933, 987, 1015, 1025, 1055, 1064, 1092, 1140, 1157, 1180, 1281, 1296, 1386, 1421, 1472, 1506, 1604, 1634, 2686, 3184, 3195, 3205, 3212, 3699, 3860
Zero-point energy: 78.2 kcal/mol
Entropy at 298.15 K (vibrations below 60 cm^-1 counted as 60): 399.2 J/(mol K)
Rotational constants (GHz): 1.429, 1.115, 0.629

17
OB(O)c1ccccc1S C6H7BO2S
H 0.1158 2.0144 -1.1748
H -1.3150 -2.6872 0.8866
C 0.0456 0.0067 -0.4454
C 0.2287 1.2080 2.1058
C 0.1581 -0.1733 1.9855
B -0.0417 -0.5313 -1.9282
H -0.1131 -2.4251 -1.5364
S 0.0051 -2.5595 0.7006
O -0.1283 -1.8333 -2.2995
H 0.1833 -0.8017 2.8642
H 0.2704 3.0736 1.0440
C 0.1245 1.3992 -0.2866
H -0.0778 0.0051 -3.7789
C 0.2105 1.9976 0.9628
C 0.0562 -0.7669 0.7279
H 0.3037 1.6590 3.0851
O -0.0261 0.4145 -2.9127

OB(O)c1cccnn1, C4H5BN2O2

Harmonic vibrations (cm^-1): 40, 139, 166, 336, 359, 388, 421, 438, 560, 564, 637, 673, 760, 770, 828, 949, 975, 1004, 1018, 1030, 1067, 1098, 1151, 1165, 1212, 1367, 1407, 1434, 1484, 1593, 1624, 3188, 3200, 3214, 3878, 3883
Zero-point energy: 62.9 kcal/mol
Entropy at 298.15 K (vibrations below 60 cm^-1 counted as 60): 365.0 J/(mol K)
Rotational constants (GHz): 3.788, 1.193, 0.907

14
OB(O)c1cccnn1 C4H5BN2O2
C -1.8734 0.4459 -0.8619
O 2.5799 -0.2684 1.0763
H 1.6734 -2.6487 1.3969
C 0.2832 0.1090 0.0850
N -0.2607 2.2190 -0.7031
H -2.1114 2.4935 -1.5120
C -1.4614 1.7601 -1.0553
H -2.8584 0.1239 -1.1667
O 1.0072 -2.0998 0.9829
C -0.9692 -0.4068 -0.2700
N 0.6122 1.3929 -0.1342
B 1.3742 -0.8009 0.7614
H -1.1984 -1.4449 -0.0773
H 3.2027 -0.8749 1.4781

OB(O)c1ccnc(C(F)(F)F)c1CSc1ccccc1, C13H11BF3NO2S

Harmonic vibrations (cm^-1): 26, 33, 41, 50, 56, 82, 90, 118, 134, 154, 205, 228, 266, 286, 308, 318, 336, 358, 386, 411, 415, 462, 497, 502, 512, 534, 542, 567, 598, 623, 625, 636, 693, 703, 709, 721, 734, 758, 801, 834, 848, 856, 875, 914, 937, 989, 993, 1004, 1008, 1017, 1034, 1045, 1093, 1101, 1121, 1126, 1164, 1170, 1174, 1195, 1210, 1223, 1258, 1264, 1294, 1306, 1342, 1344, 1383, 1424, 1454, 1473, 1480, 1499, 1513, 1594, 1622, 1632, 1632, 3095, 3167, 3176, 3182, 3187, 3187, 3196, 3202, 3210, 3849, 3890
Zero-point energy: 143.4 kcal/mol
Entropy at 298.15 K (vibrations below 60 cm^-1 counted as 60): 589.3 J/(mol K)
Rotational constants (GHz): 0.346, 0.283, 0.211

32
OB(O)c1ccnc(C(F)(F)F)c1CSc1ccccc1 C13H11BF3NO2S
C -1.8987 -0.4802 0.1326
H -3.7601 2.2843 2.0869
C 1.6536 -0.1115 1.0353
O 1.8204 0.3300 -3.4358
H -2.3538 2.8777 0.1355
H 1.6070 0.3098 -4.3719
C 1.3761 0.1558 -0.3078
C 0.8474 1.4779 -0.7975
H -2.7698 -1.8464 1.5361
C -2.4527 1.8472 0.4469
H 1.5066 1.8803 -1.5648
H 0.2976 -2.4076 -2.9679
C -1.7747 0.8531 -0.2578
C -3.2392 1.5100 1.5417
H -3.9591 -0.0787 2.7924
C 1.5669 -0.8909 -1.2274
C 2.2465 -2.2697 0.6275
H 2.5873 -3.2144 1.0300
S -0.7587 1.2958 -1.6410
F 2.2593 2.0384 1.8012
C -2.6822 -0.8129 1.2320
B 1.3048 -0.7411 -2.7781
O 0.6786 -1.7114 -3.5027
N 2.0729 -1.2869 1.5034
H 2.1890 -2.9485 -1.4007
C -3.3512 0.1813 1.9376
C 2.0118 -2.1138 -0.7337
F 0.2373 1.3956 2.1855
H -1.3779 -1.2484 -0.4221
C 1.5050 0.9648 2.0969
H 0.7427 2.2133 -0.0092
F 1.8674 0.5471 3.2970

OB(O)c1ccnc2[nH]nnc12, C5H5BN4O2

Harmonic vibrations (cm^-1): 78, 117, 139, 225, 275, 303, 360, 448, 501, 523, 529, 572, 606, 628, 678, 701, 705, 731, 820, 856, 878, 983, 994, 1014, 1042, 1063, 1077, 1129, 1233, 1264, 1289, 1310, 1376, 1386, 1415, 1433, 1465, 1549, 1624, 1659, 3182, 3206, 3670, 3715, 3856
Zero-point energy: 75.2 kcal/mol
Entropy at 298.15 K (vibrations below 60 cm^-1 counted as 60): 393.5 J/(mol K)
Rotational constants (GHz): 1.613, 0.856, 0.559

17
OB(O)c1ccnc2[nH]nnc12 C5H5BN4O2
C 0.0913 -0.5582 -1.5472
H -0.6020 3.3067 -2.1478
O -0.4301 2.3635 -2.1009
H 0.0388 -0.2772 -2.5894
O -0.4782 2.8040 0.2132
C 0.3275 -1.9128 -1.2216
C -0.0711 0.4047 -0.5624
N 0.4178 -2.4017 0.0131
N 0.0796 -0.3823 2.8844
H 0.4280 -2.3931 2.8688
N 0.2850 -1.5792 2.2983
B -0.3387 1.9345 -0.8153
C 0.2586 -1.4630 0.9457
H -0.3995 2.3826 1.0796
C 0.0226 -0.1069 0.7389
H 0.4499 -2.6342 -2.0186
N -0.0795 0.5126 1.9612

OB(O)c1ccnc2c(N[C@@H]3O[C@@H]3C(F)(F)F)cccc12, C12H10BF3N2O3

Harmonic vibrations (cm^-1): 22, 26, 35, 53, 69, 79, 135, 147, 175, 182, 218, 228, 265, 292, 310, 342, 401, 448, 470, 473, 494, 515, 527, 538, 540, 551, 556, 582, 593, 623, 626, 658, 679, 716, 727, 774, 784, 817, 833, 837, 839, 879, 886, 922, 957, 984, 990, 1018, 1036, 1073, 1093, 1098, 1138, 1151, 1190, 1193, 1210, 1224, 1234, 1243, 1289, 1321, 1329, 1348, 1369, 1393, 1396, 1420, 1433, 1458, 1480, 1509, 1549, 1586, 1606, 1637, 1660, 3139, 3158, 3169, 3185, 3199, 3199, 3208, 3603, 3854, 3871
Zero-point energy: 138.8 kcal/mol
Entropy at 298.15 K (vibrations below 60 cm^-1 counted as 60): 570.8 J/(mol K)
Rotational constants (GHz): 0.783, 0.138, 0.122

31
OB(O)c1ccnc2c(N[C@@H]3O[C@@H]3C(F)(F)F)cccc12 C12H10BF3N2O3
O 0.1016 4.9663 -0.3305
F -0.3616 -5.9453 -0.0054
H 3.3986 1.4623 0.3738
C 1.9696 -0.1257 0.5976
O 1.6486 -3.6791 0.2549
C -0.5838 -4.7385 0.5175
H 1.6913 -2.4830 1.9932
H -1.1983 5.6967 -2.1901
C -2.4495 0.7820 -0.7504
H -0.7378 -1.9686 0.3887
B -0.6775 4.1732 -1.1215
N -1.5590 -0.0459 -0.2526
C -2.1669 2.1248 -1.0682
H 1.7998 3.0939 -0.4895
C 0.6768 -4.2013 1.1411
C 1.4579 2.1117 -0.1958
C 0.0957 1.7484 -0.3685
C 2.3578 1.1889 0.2715
C 1.0073 -2.7828 1.2088
H -3.4447 0.3841 -0.9057
H 1.0401 -4.8726 1.9124
C -0.2982 0.4230 -0.0641
C -0.9032 2.6373 -0.8669
F -1.0765 -3.9672 -0.4481
O -1.3514 4.7500 -2.1496
H 2.7187 -0.8314 0.9257
H -2.9531 2.7535 -1.4623
H 0.4972 4.4961 0.4047
F -1.5270 -4.8726 1.4574
C 0.6552 -0.5123 0.4516
N 0.1721 -1.7659 0.7705

OB(O)c1ccncc1F, C5H5BFNO2

Harmonic vibrations (cm^-1): 28, 121, 163, 242, 306, 344, 419, 434, 482, 520, 554, 572, 593, 669, 713, 771, 854, 860, 938, 952, 995, 1013, 1078, 1125, 1206, 1229, 1275, 1302, 1383, 1412, 1456, 1523, 1594, 1653, 3184, 3188, 3209, 3874, 3885
Zero-point energy: 65.9 kcal/mol
Entropy at 298.15 K (vibrations below 60 cm^-1 counted as 60): 381.6 J/(mol K)
Rotational constants (GHz): 2.272, 1.124, 0.752

15
OB(O)c1ccncc1F C5H5BFNO2
C -0.1158 0.0785 0.0435
N 2.1614 -1.5793 -0.2759
H -2.8044 1.6710 1.3396
H -2.4869 2.2510 -0.8951
F -0.1103 -0.6304 2.3043
O -1.7153 1.6897 -0.9710
C 0.5508 -0.0511 -1.1812
H 0.1920 0.4963 -2.0407
C 1.5446 -1.4706 0.8981
H 2.1760 -0.9741 -2.2413
H 1.9383 -2.0360 1.7321
O -2.0456 1.0866 1.3409
C 1.6614 -0.8733 -1.2955
B -1.3745 1.0076 0.1621
C 0.4284 -0.6659 1.0800